## Conformers of C=Cc1cc2nnnc(CCO)c2c(C(F)(F)NO)c1CN (computed, isolated molecules, atoms numbered as in the SMILES, hydrogens last, machine-learned potential, ±0.004 eV)

conformer: shape | relative energy (eV)
1: C1-C2-C3-C4 38°; N8-C9-C10-C11 32°; C9-C10-C11-O12 -76°; C10-C11-O12-H31 60°; C13-C14-C15-F16 -23°; hydrogen bond O12-H···N8 2.08 Å | 0.000
2: C1-C2-C3-C4 36°; N8-C9-C10-C11 -20°; C9-C10-C11-O12 -58°; C10-C11-O12-H31 78°; C13-C14-C15-F16 31°; hydrogen bond O12-H···N8 2.29 Å | 0.095
3: C1-C2-C3-C4 34°; N8-C9-C10-C11 33°; C9-C10-C11-O12 -75°; C10-C11-O12-H31 60°; C13-C14-C15-F16 -13°; hydrogen bond O12-H···N8 2.08 Å | 0.155
4: C1-C2-C3-C4 -38°; N8-C9-C10-C11 41°; C9-C10-C11-O12 174°; C10-C11-O12-H31 173°; C13-C14-C15-F16 -9° | 0.159
5: C1-C2-C3-C4 44°; N8-C9-C10-C11 63°; C9-C10-C11-O12 144°; C10-C11-O12-H31 162°; C13-C14-C15-F16 -88°; hydrogen bond O19-H···O12 1.89 Å | 0.162